# Computed vibrations (gas phase, harmonic)

## C[C@@H]1C[C@@](Br)(NC(=O)CC(F)F)O1, C7H10BrF2NO2

Harmonic vibrations (cm^-1): 20, 41, 52, 75, 106, 124, 180, 223, 228, 246, 277, 314, 340, 376, 403, 425, 473, 481, 566, 598, 650, 754, 794, 839, 897, 908, 916, 951, 997, 1045, 1064, 1103, 1110, 1114, 1146, 1153, 1204, 1221, 1238, 1266, 1288, 1320, 1346, 1387, 1407, 1424, 1440, 1465, 1477, 1493, 1504, 1518, 1758, 3042, 3074, 3103, 3114, 3123, 3128, 3134, 3143, 3184, 3654
Zero-point energy: 457.2 kJ/mol
Entropy at 298.15 K (vibrations below 60 cm^-1 counted as 60): 497.3 J/(mol K)
Rotational constants (GHz): 1.006, 0.282, 0.239

## C[C@@H]1C[C@](Br)(NC(=O)CC(F)F)O1, C7H10BrF2NO2

Harmonic vibrations (cm^-1): 20, 42, 66, 80, 109, 124, 182, 210, 234, 238, 261, 302, 350, 382, 422, 450, 474, 488, 565, 593, 648, 715, 796, 832, 892, 908, 926, 961, 995, 1051, 1064, 1110, 1114, 1132, 1141, 1152, 1207, 1220, 1242, 1266, 1300, 1317, 1347, 1394, 1408, 1429, 1442, 1464, 1480, 1492, 1510, 1520, 1760, 3044, 3072, 3074, 3114, 3122, 3127, 3143, 3146, 3186, 3652
Zero-point energy: 457.6 kJ/mol
Entropy at 298.15 K (vibrations below 60 cm^-1 counted as 60): 496.3 J/(mol K)
Rotational constants (GHz): 0.875, 0.298, 0.241

## C[C@@H]1C[C@@](Br)(Oc2cccc3c2CC[C@H](C(N)=O)C3)N1, C15H19BrN2O2

Harmonic vibrations (cm^-1): 18, 37, 44, 60, 84, 92, 99, 158, 172, 199, 224, 242, 251, 274, 287, 329, 338, 344, 349, 369, 380, 407, 447, 455, 505, 525, 538, 555, 570, 582, 594, 630, 685, 718, 724, 749, 779, 781, 802, 817, 835, 886, 896, 907, 915, 931, 956, 972, 983, 1005, 1039, 1064, 1074, 1108, 1114, 1118, 1121, 1123, 1185, 1187, 1197, 1198, 1208, 1215, 1230, 1241, 1246, 1268, 1284, 1316, 1319, 1338, 1349, 1367, 1372, 1378, 1389, 1404, 1404, 1424, 1472, 1478, 1485, 1499, 1502, 1502, 1507, 1513, 1631, 1633, 1651, 1756, 3026, 3030, 3036, 3042, 3069, 3074, 3075, 3092, 3095, 3111, 3111, 3129, 3168, 3174, 3198, 3239, 3577, 3582, 3714
Zero-point energy: 849.1 kJ/mol
Entropy at 298.15 K (vibrations below 60 cm^-1 counted as 60): 588.1 J/(mol K)
Rotational constants (GHz): 0.550, 0.146, 0.135